## Calculated enthalpies of homolysis of COOCC(C)(C)C (isolated molecules, 298.15 K, some bonds left out, ±0.5 kcal/mol)

| bond | radicals formed | enthalpy of homolysis (kcal/mol) |
| --- | --- | --- |
| C-O | [CH3] (methyl radical) + CC(C)(C)CO[O] | 66.4 |
| O-O | C[O] (methoxy radical) + CC(C)(C)C[O] | 37.1 |
| C-O | CO[O] + [CH2]C(C)(C)C | 69.3 |
| C-C | COOC[C](C)C + [CH3] (methyl radical) | 87.0 |
| C-H | [CH2]C(C)(C)COOC + [H] (hydrogen atom) | 102.7 |